Bond lengths and angles, calculated (gas phase, atoms numbered as in the SMILES, hydrogens last)

S/C=C/C=C/C=C\C1CCC1

{"bond": "S1-C2", "length_angstrom": 1.752}
{"bond": "C2=C3", "length_angstrom": 1.343}
{"bond": "C3-C4", "length_angstrom": 1.444}
{"bond": "C4=C5", "length_angstrom": 1.349}
{"bond": "C5-C6", "length_angstrom": 1.447}
{"bond": "C6=C7", "length_angstrom": 1.346}
{"bond": "C7-C8", "length_angstrom": 1.484}
{"bond": "C8-C9", "length_angstrom": 1.552}
{"bond": "C9-C10", "length_angstrom": 1.543}
{"bond": "C10-C11", "length_angstrom": 1.543}
{"bond": "C11-C8", "length_angstrom": 1.552}

{"angle": "S1-C2-C3", "value_degrees": 122.3}
{"angle": "C2-C3-C4", "value_degrees": 122.9}
{"angle": "C3-C4-C5", "value_degrees": 123.7}
{"angle": "C4-C5-C6", "value_degrees": 122.9}
{"angle": "C5-C6-C7", "value_degrees": 126.4}
{"angle": "C6-C7-C8", "value_degrees": 127.5}
{"angle": "C7-C8-C9", "value_degrees": 118.3}
{"angle": "C7-C8-C11", "value_degrees": 118.2}
{"angle": "C9-C8-C11", "value_degrees": 87.3}
{"angle": "C8-C9-C10", "value_degrees": 88.5}
{"angle": "C9-C10-C11", "value_degrees": 87.9}
{"angle": "C10-C11-C8", "value_degrees": 88.5}

S/C=C/C=C/C=C\CCl

{"bond": "S1-C2", "length_angstrom": 1.744}
{"bond": "C2=C3", "length_angstrom": 1.344}
{"bond": "C3-C4", "length_angstrom": 1.443}
{"bond": "C4=C5", "length_angstrom": 1.349}
{"bond": "C5-C6", "length_angstrom": 1.446}
{"bond": "C6=C7", "length_angstrom": 1.344}
{"bond": "C7-C8", "length_angstrom": 1.485}
{"bond": "C8-Cl9", "length_angstrom": 1.801}

{"angle": "S1-C2-C3", "value_degrees": 127.3}
{"angle": "C2-C3-C4", "value_degrees": 122.6}
{"angle": "C3-C4-C5", "value_degrees": 123.9}
{"angle": "C4-C5-C6", "value_degrees": 122.4}
{"angle": "C5-C6-C7", "value_degrees": 127.0}
{"angle": "C6-C7-C8", "value_degrees": 125.5}
{"angle": "C7-C8-Cl9", "value_degrees": 110.6}